**Effects of one substituent (calculated, isolated molecules, 298.15 K, ±0.5 kcal/mol)**

Bond dissociation enthalpy

substituent: molecule; product; bond dissociation enthalpy (kcal/mol)
- methylsulfonyl: CN(C)CCCCCS(C)(=O)=O; CN(C)CC[CH]CCS(C)(=O)=O + [H]; 96.4
- fluoro: CN(C)CCCCCF; CN(C)CC[CH]CCF + [H]; 99.1
- mercapto: CN(C)CCCCCS; CN(C)CC[CH]CCS + [H]; 96.9
- H: CCCCCN(C)C; CC[CH]CCN(C)C + [H]; 98.8
- tert-butyl: CN(C)CCCCCC(C)(C)C; CN(C)CC[CH]CCC(C)(C)C + [H]; 99.0
- chloro: CN(C)CCCCCCl; CN(C)CC[CH]CCCl + [H]; 99.0
- benzyl: CN(C)CCCCCCc1ccccc1; CN(C)CC[CH]CCCc1ccccc1 + [H]; 98.9
- methyl: CCCCCCN(C)C; CCC[CH]CCN(C)C + [H]; 99.1
- bromo: CN(C)CCCCCBr; CN(C)CC[CH]CCBr + [H]; 99.1
- vinyl: C=CCCCCCN(C)C; C=CCC[CH]CCN(C)C + [H]; 98.2
- nitro: CN(C)CCCCC[N+](=O)[O-]; CN(C)CC[CH]CC[N+](=O)[O-] + [H]; 99.4
- acetamido: CC(=O)NCCCCCN(C)C; CC(=O)NCC[CH]CCN(C)C + [H]; 94.3

- trifluoromethoxy: CCC(=O)C(O)OC(F)(F)F; CCC(=O)[C](O)OC(F)(F)F + [H]; 85.9
- mercapto: CCC(=O)C(O)S; CCC(=O)[C](O)S + [H]; 82.9
- isopropenyl: C=C(C)C(O)C(=O)CC; C=C(C)[C](O)C(=O)CC + [H]; 76.4
- allyl: C=CCC(O)C(=O)CC; C=CC[C](O)C(=O)CC + [H]; 79.7
- trimethylsilyl: CCC(=O)C(O)[Si](C)(C)C; CCC(=O)[C](O)[Si](C)(C)C + [H]; 79.4
- 4-aminophenyl: CCC(=O)C(O)c1ccc(N)cc1; CCC(=O)[C](O)c1ccc(N)cc1 + [H]; 74.7
- H: CCC(=O)CO; CCC(=O)[CH]O + [H]; 81.3

Proton affinity

substituent: molecule; product; proton affinity (kcal/mol)
- chloromethyl: O=S(=O)(O)OCCCl; O=S(=O)(O)[OH+]CCCl; 168.8
- ethynyl: C#CCOS(=O)(=O)O; C#CC[OH+]S(=O)(=O)O; 165.9
- dimethylphosphino: CP(C)COS(=O)(=O)O; CP(C)C[OH+]S(=O)(=O)O; 170.0
- trimethylsilyl: C[Si](C)(C)COS(=O)(=O)O; C[Si](C)(C)C[OH+]S(=O)(=O)O; 174.1
- fluoromethyl: O=S(=O)(O)OCCF; O=S(=O)(O)[OH+]CCF; 165.2
- mercapto: O=S(=O)(O)OCS; O=S(=O)(O)[OH+]CS; 164.6
- fluoro: O=S(=O)(O)OCF; O=S(=O)(O)[OH+]CF; 157.4
- difluoromethyl: O=S(=O)(O)OCC(F)F; O=S(=O)(O)[OH+]CC(F)F; 161.8
- benzyl: O=S(=O)(O)OCCc1ccccc1; O=S(=O)(O)[OH+]CCc1ccccc1; 175.3
- 4-fluorophenyl: O=S(=O)(O)OCc1ccc(F)cc1; O=S(=O)(O)[OH+]Cc1ccc(F)cc1; 171.2
- chloro: O=S(=O)(O)OCCl; O=S(=O)(O)[OH+]CCl; 158.4
- dihydroxyboryl: O=S(=O)(O)OCB(O)O; O=S(=O)(O)[OH+]CB(O)O; 163.3